Geometry (calculated, gas phase, Å, at the energy minimum):

26
C10H6F3N7
C 0.8243 2.3979 0.6753
C 0.7856 -1.3857 0.9621
N -0.2462 -1.1373 -3.8618
H 2.0258 -3.2866 -1.5930
C -1.0422 0.4302 2.4343
H 0.8816 -1.3040 2.0336
C 1.5452 -2.3778 0.2981
N 0.5240 -1.8736 -3.1445
C -0.0590 -0.5515 0.2689
F 0.1213 0.6148 3.0686
N -1.2355 2.7908 0.0822
N -0.5261 3.8451 -0.1084
C -0.8927 0.5310 0.9177
H -1.5862 0.8734 -1.6615
N -1.0085 -0.1462 -3.3082
H 2.1937 -3.0138 0.8827
C -0.9619 0.0614 -2.0158
C -0.1524 -0.7041 -1.1434
H -1.9122 0.4988 0.5319
C 0.6006 -1.6906 -1.7887
F -1.8857 1.3568 2.8708
C 1.4619 -2.5368 -1.0581
N -0.4007 1.8526 0.5815
F -1.5178 -0.7633 2.7806
N 0.7704 3.6373 0.2546
H 1.6926 1.8812 1.0405
SMILES: FC(F)(F)[C@H](c1cccc2nnncc12)n1cnnn1